**Bonds broken and formed (computed, gas phase, 298.15 K, bond dissociation enthalpies in kJ/mol, from a machine-learned potential, ±2 kJ/mol)**

CC(C)CC(C)CCN + ClCl (chlorine) → Cl (hydrogen chloride) + CC(C)C(Cl)C(C)CCN
Broken: H-C in CC(C)CC(C)CCN 410.8, Cl-Cl in ClCl (chlorine) 242.0
Formed: H-Cl in Cl (hydrogen chloride) 431.1, C-Cl in CC(C)C(Cl)C(C)CCN 351.7
ΔH = 652.8 - 782.8 = -130.0 kJ/mol

ONc1ccccc1F + CCl (chloromethane) → C (methane) + ONc1c(F)cccc1Cl
Broken: H-C in ONc1ccccc1F 478.9, C-Cl in CCl (chloromethane) 349.7
Formed: H-C in C (methane) 438.0, C-Cl in ONc1c(F)cccc1Cl 402.2
ΔH = 828.6 - 840.2 = -11.6 kJ/mol